# Geometry (calculated, gas phase, Å, at the energy minimum)

19
C4H12N2O
O -0.2297 1.6950 1.0052
H 2.8187 0.1185 -0.4305
H 1.6322 -1.7469 -1.0480
N 0.7551 -0.0612 -0.2057
H 0.8591 -2.0663 0.5126
C -0.3039 0.3241 0.7273
H 2.3069 -0.1698 1.2451
H 2.0552 1.4195 0.4978
C -1.6783 0.0189 0.1455
H -1.2117 0.5920 -1.7555
H -2.7957 0.8066 -1.3896
H -0.6729 2.1186 0.2568
C 0.7735 -1.4989 -0.4277
H -1.7973 -1.0493 -0.0475
H -0.1738 -0.1968 1.6885
H -0.1204 -1.8307 -0.9500
C 2.0550 0.3522 0.3087
H -2.4159 0.3043 0.8941
N -1.8560 0.8703 -1.0272

Structure: CN(C)[C@@H](O)CN